Reaction energies (computed, isolated molecules, 298.15 K, ±0.4 to 1 kcal/mol)

| reaction | heat of reaction (kcal/mol) | Gibbs energy of reaction (kcal/mol) | log10 K |
| --- | --- | --- | --- |
| COC(=O)CC=CC(=O)Cc1ccccc1 + C=CC=C (1,3-butadiene) → COC(=O)CC1CC=CCC1C(=O)Cc1ccccc1 | -39.4 | -24.1 | 17.7 |
| COC(=O)CC=CC(=O)Cc1ccccc1 + Cl (hydrogen chloride) → COC(=O)CCC(Cl)C(=O)Cc1ccccc1 | -13.9 | -2.4 | 1.7 |
| COC(=O)CC=CC(=O)Cc1ccccc1 + ClCl (chlorine) → COC(=O)CC=CC(=O)Cc1ccccc1Cl + Cl (hydrogen chloride) | -30.0 | -29.2 | 21.4 |
| COC(=O)CC=CC(=O)Cc1ccccc1 + CN (methylamine) → CN=C(C=CCC(=O)OC)Cc1ccccc1 + O (water) | -1.8 | -0.7 | 0.5 |
| CC(CCc1ccccc1)OC(=O)CC(F)F + C (methane) → CC (ethane) + O=C(CC(F)F)OCCCc1ccccc1 | 6.0 | 5.5 | -4.1 |
| CC(CCc1ccccc1)OC(=O)CC(F)F + ClCl (chlorine) → CC(CCc1cccc(Cl)c1)OC(=O)CC(F)F + Cl (hydrogen chloride) | -30.1 | -29.1 | 21.3 |
| CC(CCc1ccccc1)OC(=O)CC(F)F + C (methane) → CC(CCc1ccccc1)OC=O + CCC(F)F | 7.6 | 4.9 | -3.6 |
| CC(CCc1ccccc1)OC(=O)CC(F)F + O[N+](=O)[O-] (nitric acid) → CC(CCc1cccc([N+](=O)[O-])c1)OC(=O)CC(F)F + O (water) | -30.8 | -28.7 | 21.1 |
| CCC=CS + ClCl (chlorine) → CC(Cl)C=CS + Cl (hydrogen chloride) | -30.7 | -29.7 | 21.7 |
| CCC=CS + Br (hydrogen bromide) → CCCC(S)Br | -14.6 | -3.5 | 2.5 |
| CCC=CS + ClCl (chlorine) → SC=CCCCl + Cl (hydrogen chloride) | -28.7 | -28.0 | 20.6 |
| CCC=CS + O (water) → CCC(O)CS | -12.0 | 0.2 | -0.1 |